# Geometry (calculated, gas phase, Å, at the energy minimum)

## N#C[C@H]1CC[C@H]2C[C@H]3CCN(CO)[C@@H]3[C@H]2C1, C13H20N2O

Rotational constants (GHz): 0.855, 0.361, 0.274

36
N#C[C@H]1CC[C@H]2C[C@H]3CCN(CO)[C@@H]3[C@H]2C1
N -2.06 -2.39 -4.17
H 1.30 -1.45 2.61
H 1.57 -3.09 0.04
C 0.20 -1.56 0.69
H -2.08 -2.33 -1.05
H 0.49 -3.21 -2.32
C 1.24 1.78 2.30
H 1.59 -1.64 -0.93
H 0.99 0.91 -0.14
C 0.08 0.83 0.49
H 1.33 1.92 3.37
C 1.18 -0.87 1.69
C -1.25 -2.06 -1.70
H -1.32 3.81 -0.20
O 0.25 3.24 -1.32
C -0.04 -2.98 -1.39
C -0.68 -0.41 0.07
H -1.72 0.05 -1.78
H -1.65 -0.40 0.57
H -0.36 0.38 2.49
C -0.91 -0.59 -1.43
C 0.54 0.49 1.89
H -1.58 2.30 -1.09
H -0.01 -0.32 -1.99
H 0.51 2.48 -1.84
H -0.45 -2.25 1.23
C -1.71 -2.25 -3.07
H 2.17 -0.76 1.24
H -0.41 -3.93 -1.00
C 0.93 -2.33 -0.40
H -0.28 3.37 2.36
H 2.25 1.81 1.87
N -0.54 2.13 0.68
C 0.34 2.85 1.63
C -0.86 2.87 -0.50
H 0.95 3.60 1.11

## CC(C)(C)NC[C@H](N)c1cnccn1, C10H18N4

Rotational constants (GHz): 1.566, 0.300, 0.291

32
CC(C)(C)NC[C@H](N)c1cnccn1
H 3.97 -0.03 -0.51
C 2.23 2.07 -0.09
C -4.25 -0.67 -2.32
H 2.41 -0.44 -1.21
H 0.28 -0.63 -0.74
H -0.27 1.03 -0.51
H 1.73 2.81 0.54
C 3.10 0.87 1.91
N -2.37 -1.62 -1.20
C 2.28 0.73 0.64
C -3.30 -1.67 -2.16
H -3.29 -2.53 -2.81
H 2.66 1.62 2.56
H -5.00 -0.73 -3.10
H 3.24 2.42 -0.31
H -3.37 1.32 0.08
H 2.97 -1.29 0.23
C -1.32 -0.44 0.65
C -3.36 0.45 -0.57
H 0.98 -0.49 1.63
C 2.94 -0.32 -0.27
H -0.98 -2.43 0.61
C -2.40 -0.54 -0.40
N -4.29 0.40 -1.52
C -0.04 0.10 0.02
N 0.93 0.35 1.06
N -1.02 -1.71 1.31
H 4.13 1.17 1.68
H 3.14 -0.07 2.46
H -1.78 -1.97 1.94
H 1.69 1.99 -1.03
H -1.64 0.27 1.42

## CC(=O)c1ccnc(C(N)=O)n1, C7H7N3O2

Rotational constants (GHz): 1.840, 0.638, 0.475

19
CC(=O)c1ccnc(C(N)=O)n1
C 0.54 -0.23 -2.39
C 0.06 -2.08 0.85
H -0.75 -0.07 3.59
C -0.26 0.14 1.15
N -0.23 -1.08 1.68
H -1.04 1.60 4.04
O 0.82 -1.13 -3.15
H 1.15 1.80 -2.23
H -0.54 1.60 -2.55
C -0.59 1.30 2.08
O -0.65 2.44 1.69
C 0.27 -0.55 -0.94
H 0.57 -2.67 -1.18
N -0.03 0.46 -0.12
H 0.09 -3.07 1.28
N -0.80 0.91 3.36
C 0.32 -1.87 -0.50
C 0.44 1.21 -2.80
H 0.64 1.29 -3.86

## N[C@H]1CCC[C@@H](F)C1, C6H12FN

Rotational constants (GHz): 3.057, 1.614, 1.132

20
N[C@H]1CCC[C@@H](F)C1
C 1.14 -0.76 -0.96
H 0.61 -2.07 0.67
C -0.15 1.13 0.08
F -1.98 -2.06 0.59
H 0.77 -0.53 -1.97
H 2.13 -1.20 -1.09
H -1.64 -0.95 -1.04
H 0.10 -2.67 -0.90
C 0.20 -1.77 -0.30
H 1.87 1.25 -0.64
H -0.57 1.37 -0.91
H 0.56 3.00 0.50
N -0.04 2.31 0.93
H 1.67 0.32 0.83
C 1.23 0.52 -0.14
C -1.16 -1.15 -0.08
H -0.94 2.74 1.07
H -0.66 -0.13 1.73
C -1.07 0.11 0.75
H -2.07 0.53 0.89

## C[Si](C)(C)COCN, C5H15NOSi

Rotational constants (GHz): 2.866, 0.765, 0.755

23
C[Si](C)(C)COCN
H -1.89 2.79 1.36
H 2.29 -3.16 -0.72
H 1.63 0.35 1.75
H -1.35 -0.61 -1.11
H 0.74 3.06 -0.41
H 0.19 0.25 2.77
H 0.93 1.82 2.45
H -1.20 -1.32 0.49
H -2.56 1.19 1.65
H 1.44 1.59 -1.09
H -0.06 -3.19 -0.38
Si -0.37 1.04 0.49
N 1.67 -3.11 -1.52
H -0.24 -2.51 -2.01
C 0.41 -2.55 -1.14
C 0.51 2.07 -0.79
C -2.02 1.80 0.93
C 0.69 0.85 2.01
H 2.11 -2.54 -2.22
H -0.11 2.20 -1.69
C -0.69 -0.67 -0.24
H -2.66 1.91 0.05
O 0.56 -1.24 -0.61